# Tautomeric equilibria (computed, gas phase, 298.15 K, machine-learned potential, ±0.018 eV)

tautomer A	tautomer B	ΔH (A to B) (eV)	ΔG (A to B) (eV)
N#CCN=C(O)OCBr	N#CCNC(=O)OCBr	-0.824	-0.840